## Reaction thermochemistry, computed (gas phase, 298.15 K, ±2 kJ/mol)

reaction	type	heat of reaction (kJ/mol)	ΔG (kJ/mol)
CCC1CC(S)C1Cl → CCC1=CC(S)C1 + Cl	reverse of the addition of hydrogen chloride to the C=C bond	78.3	31.7
CC(Cl)C1=CC(S)C1 + Cl → CCC1=CC(S)C1 + ClCl	reverse of the chlorination of a saturated carbon	126.6	123.4
CCC1(Br)CC(S)C1 → CCC1=CC(S)C1 + Br	reverse of the addition of hydrogen bromide to the C=C bond	88.1	39.4
CCC1(Br)CC(S)C1Br → CCC1=CC(S)C1 + BrBr	reverse of the addition of bromine to the C=C bond	139.6	88.5